# Reaction thermochemistry, calculated (gas phase, 298.15 K, ±0.7 kcal/mol)

reaction                                                                                                ΔH (kcal/mol)  ΔG (kcal/mol)
CC(=N)c1ccc(F)cc1 + ClCl (chlorine) -> N=C(CCl)c1ccc(F)cc1 + Cl (hydrogen chloride)                     -26.3          -25.6
CC(=N)c1ccc(F)cc1 + ClCl (chlorine) -> CC(=N)c1ccc(F)c(Cl)c1 + Cl (hydrogen chloride)                   -26.6          -26.1
CC(=N)c1ccc(F)cc1 + C (methane) -> CC (ethane) + N=Cc1ccc(F)cc1                                         6.7            5.8
CC(=N)c1ccc(F)cc1 + [H][H] (hydrogen) -> CC(N)c1ccc(F)cc1                                               -18.8          -10.2
C=Cc1cccc(OC(C)=O)c1CO + C=CC=C (1,3-butadiene) -> CC(=O)Oc1cccc(C2CC=CCC2)c1CO                         -37.4          -22.6
C=Cc1cccc(OC(C)=O)c1CO + ClCl (chlorine) -> C=Cc1cc(Cl)cc(OC(C)=O)c1CO + Cl (hydrogen chloride)         -29.0          -28.5
C=Cc1cccc(OC(C)=O)c1CO + ClCl (chlorine) -> C=Cc1c(Cl)ccc(OC(C)=O)c1CO + Cl (hydrogen chloride)         -27.2          -26.3
C=Cc1cccc(OC(C)=O)c1CO + O (water) -> CC(=O)Oc1cccc(CCO)c1CO                                            -8.6           3.1
C#CCC1CC1C=C + C (methane) -> C#C (acetylene) + C=CC1CC1CC                                              6.7            6.8
C#CCC1CC1C=C + O (water) -> C#CCC1CC1C(C)O                                                              -13.4          -1.5
C#CCC1CC1C=C + Cl (hydrogen chloride) -> C#CCC1CC1C(C)Cl                                                -18.3          -7.6
C#CCC1CC1C=C + [H][H] (hydrogen) -> C#CCCCCC=C                                                          -34.5          -26.3
COc1ccc(C2(C)OCCO2)cc1 + ClCl (chlorine) -> COc1ccc(C2(CCl)OCCO2)cc1 + Cl (hydrogen chloride)           -26.6          -25.8
COc1ccc(C2(C)OCCO2)cc1 + ClCl (chlorine) -> CC1(c2ccc(OCCl)cc2)OCCO1 + Cl (hydrogen chloride)           -30.2          -29.4
COc1ccc(C2(C)OCCO2)cc1 + O[N+](=O)[O-] (nitric acid) -> COc1ccc(C2(C)OCCO2)cc1[N+](=O)[O-] + O (water)  -25.1          -23.7
COc1ccc(C2(C)OCCO2)cc1 + ClCl (chlorine) -> COc1ccc(C2(C)OCCO2)cc1Cl + Cl (hydrogen chloride)           -27.8          -27.1